## Reaction enthalpies from bond strengths, computed (isolated molecules, 298.15 K, bond dissociation enthalpies in kcal/mol, ±0.6 kcal/mol)

CC(=O)Oc1cccc(C=CCCO)c1 + O → OO + CCC=Cc1cccc(OC(C)=O)c1
Broken: O-C in CC(=O)Oc1cccc(C=CCCO)c1 95.8, O-H in O 118.6
Formed: O-O in OO 50.1, C-H in CCC=Cc1cccc(OC(C)=O)c1 101.7
ΔH = 214.4 - 151.8 = 62.6 kcal/mol